Calculated conformers of COC(=O)[C@@]12CC[C@@H](Cl)S[C@H]1[C@@H]1NCC[C@@H]1[C@H]2C[N+](=O)[O-] (isolated molecules, atoms numbered as in the SMILES, hydrogens last, ±0.1 kcal/mol):

conformer: shape | relative energy (kcal/mol)
1: C1-O2-C3-O4 -4°; O2-C3-C5-C6 -162°; C16-C17-C18-N19 -63°; C17-C18-N19-O20 106°; C3 on C5 axial; C17 on C5 equatorial; Cl9 on C8 equatorial; C12 on C11 equatorial | 0.00
2: C1-O2-C3-O4 2°; O2-C3-C5-C6 26°; C16-C17-C18-N19 -62°; C17-C18-N19-O20 111°; C3 on C5 axial; C17 on C5 equatorial; Cl9 on C8 equatorial; C12 on C11 equatorial | 0.55
3: C1-O2-C3-O4 1°; O2-C3-C5-C6 7°; C16-C17-C18-N19 -177°; C17-C18-N19-O20 -117°; C3 on C5 axial; C17 on C5 equatorial; Cl9 on C8 equatorial; C12 on C11 equatorial | 0.68
4: C1-O2-C3-O4 -4°; O2-C3-C5-C6 -165°; C16-C17-C18-N19 -169°; C17-C18-N19-O20 -136°; C3 on C5 axial; C17 on C5 equatorial; Cl9 on C8 equatorial; C12 on C11 equatorial | 1.02